Reaction energies (calculated, isolated molecules, 298.15 K, from a machine-learned potential, ±0.7 kcal/mol)

| reaction | reaction enthalpy (kcal/mol) | ΔG (kcal/mol) |
| --- | --- | --- |
| O=[N+]([O-])c1cc(C2CC2)on1 + chlorine (ClCl) ⇌ O=[N+]([O-])c1noc(C2CC2)c1Cl + hydrogen chloride (Cl) | -21.2 | -20.3 |
| O=[N+]([O-])c1cc(C2CC2)on1 + chlorine (ClCl) ⇌ O=[N+]([O-])c1cc(C2CC2Cl)on1 + hydrogen chloride (Cl) | -27.4 | -26.7 |
| O=[N+]([O-])c1cc(C2CC2)on1 + hydrogen ([H][H]) ⇌ CCCc1cc([N+](=O)[O-])no1 | -36.4 | -28.8 |
| O=[N+]([O-])c1cc(C2CC2)on1 + nitric acid (O[N+](=O)[O-]) ⇌ O=[N+]([O-])c1noc(C2CC2)c1[N+](=O)[O-] + water (O) | -19.3 | -17.8 |